Conformers (calculated, gas phase, atoms numbered as in the SMILES, hydrogens last, from a machine-learned potential, ±0.004 eV):

CCO[C@H]1C[C@H](C)[C@@H](OC)C[C@@H]1NS(=O)(=O)c1cncnc1

conformer,shape,ΔE (eV)
1,C1-C2-O3-C4 173°; C2-O3-C4-C5 73°; C6-C8-O9-C10 -157°; C11-C12-N13-S14 165°; C12-N13-S14-O15 -150°; O3 on C4 axial; C7 on C6 equatorial; O9 on C8 equatorial; N13 on C12 axial,0.000
2,C1-C2-O3-C4 58°; C2-O3-C4-C5 61°; C6-C8-O9-C10 -163°; C11-C12-N13-S14 139°; C12-N13-S14-O15 49°; O3 on C4 axial; C7 on C6 equatorial; O9 on C8 equatorial; N13 on C12 axial,0.024
3,C1-C2-O3-C4 80°; C2-O3-C4-C5 97°; C6-C8-O9-C10 -162°; C11-C12-N13-S14 153°; C12-N13-S14-O15 29°; O3 on C4 axial; C7 on C6 equatorial; O9 on C8 equatorial; N13 on C12 axial,0.031
4,C1-C2-O3-C4 82°; C2-O3-C4-C5 90°; C6-C8-O9-C10 -162°; C11-C12-N13-S14 106°; C12-N13-S14-O15 -34°; O3 on C4 axial; C7 on C6 equatorial; O9 on C8 equatorial; N13 on C12 axial,0.058
5,C1-C2-O3-C4 172°; C2-O3-C4-C5 68°; C6-C8-O9-C10 -171°; C11-C12-N13-S14 73°; C12-N13-S14-O15 172°,0.096

CCO[C@H]1C[C@@H](C)[C@H](OC)C[C@H]1NS(=O)(=O)c1cncnc1

conformer,shape,ΔE (eV)
1,C1-C2-O3-C4 -174°; C2-O3-C4-C5 167°; C6-C8-O9-C10 160°; C11-C12-N13-S14 -77°; C12-N13-S14-O15 -152°; O3 on C4 equatorial; C7 on C6 equatorial; O9 on C8 equatorial; N13 on C12 axial,0.000
2,C1-C2-O3-C4 -169°; C2-O3-C4-C5 169°; C6-C8-O9-C10 158°; C11-C12-N13-S14 -79°; C12-N13-S14-O15 -153°; O3 on C4 equatorial; C7 on C6 equatorial; O9 on C8 equatorial; N13 on C12 axial,0.002
3,C1-C2-O3-C4 177°; C2-O3-C4-C5 77°; C6-C8-O9-C10 161°; C11-C12-N13-S14 -95°; C12-N13-S14-O15 53°; O3 on C4 equatorial; C7 on C6 equatorial; O9 on C8 equatorial; N13 on C12 axial,0.038
4,C1-C2-O3-C4 -82°; C2-O3-C4-C5 150°; C6-C8-O9-C10 160°; C11-C12-N13-S14 -150°; C12-N13-S14-O15 13°; O3 on C4 equatorial; C7 on C6 equatorial; O9 on C8 equatorial; N13 on C12 axial,0.174
5,C1-C2-O3-C4 -82°; C2-O3-C4-C5 151°; C6-C8-O9-C10 -59°; C11-C12-N13-S14 -151°; C12-N13-S14-O15 13°; O3 on C4 equatorial; C7 on C6 equatorial; O9 on C8 equatorial; N13 on C12 axial,0.257

CCO[C@H]1C[C@@H](C)[C@H](OC)C[C@@H]1NS(=O)(=O)c1cncnc1

conformer,shape,ΔE (eV)
1,C1-C2-O3-C4 169°; C2-O3-C4-C5 68°; C6-C8-O9-C10 167°; C11-C12-N13-S14 99°; C12-N13-S14-O15 -52°; O3 on C4 equatorial; C7 on C6 equatorial; O9 on C8 equatorial; N13 on C12 equatorial,0.000
2,C1-C2-O3-C4 -173°; C2-O3-C4-C5 -54°; C6-C8-O9-C10 164°; C11-C12-N13-S14 87°; C12-N13-S14-O15 177°; O3 on C4 equatorial; C7 on C6 equatorial; O9 on C8 equatorial; N13 on C12 equatorial,0.038
3,C1-C2-O3-C4 -85°; C2-O3-C4-C5 151°; C6-C8-O9-C10 76°; C11-C12-N13-S14 113°; C12-N13-S14-O15 50°; O3 on C4 axial; C7 on C6 axial; O9 on C8 axial; N13 on C12 axial; hydrogen bond N13-H···O9 1.97 Å,0.061
4,C1-C2-O3-C4 85°; C2-O3-C4-C5 84°; C6-C8-O9-C10 163°; C11-C12-N13-S14 111°; C12-N13-S14-O15 178°; O3 on C4 equatorial; C7 on C6 equatorial; O9 on C8 equatorial; N13 on C12 equatorial,0.064
5,C1-C2-O3-C4 180°; C2-O3-C4-C5 86°; C6-C8-O9-C10 165°; C11-C12-N13-S14 -54°; C12-N13-S14-O15 -157°; O3 on C4 equatorial; C7 on C6 equatorial; O9 on C8 equatorial; N13 on C12 equatorial,0.074

CCO[C@H]1C[C@H](C)[C@]2(C)[C@@H]1[C@H](NO)C[C@H]2N(C)C

conformer,shape,ΔE (eV)
1,C1-C2-O3-C4 -69°; C2-O3-C4-C5 93°; C10-C11-N12-O13 75°; C11-N12-O13-H37 -81°; C14-C15-N16-C17 -61°; hydrogen bond O13-H···O3 2.01 Å,0.000
2,C1-C2-O3-C4 -180°; C2-O3-C4-C5 76°; C10-C11-N12-O13 75°; C11-N12-O13-H37 -81°; C14-C15-N16-C17 33°; hydrogen bond O13-H···O3 2.04 Å,0.029
3,C1-C2-O3-C4 178°; C2-O3-C4-C5 159°; C10-C11-N12-O13 -170°; C11-N12-O13-H37 -126°; C14-C15-N16-C17 -60°,0.067
4,C1-C2-O3-C4 178°; C2-O3-C4-C5 75°; C10-C11-N12-O13 75°; C11-N12-O13-H37 -81°; C14-C15-N16-C17 -160°; hydrogen bond O13-H···O3 2.01 Å,0.083
5,C1-C2-O3-C4 180°; C2-O3-C4-C5 76°; C10-C11-N12-O13 62°; C11-N12-O13-H37 -54°; C14-C15-N16-C17 -95°; hydrogen bond O13-H···O3 1.95 Å,0.085

CCO[C@H]1C[C@@H](C)[C@]2(C)[C@H]1[C@@H](NO)C[C@@H]2N(C)C

conformer,shape,ΔE (eV)
1,C1-C2-O3-C4 178°; C2-O3-C4-C5 160°; C10-C11-N12-O13 -172°; C11-N12-O13-H37 -125°; C14-C15-N16-C17 64°,0.000
2,C1-C2-O3-C4 -65°; C2-O3-C4-C5 -177°; C10-C11-N12-O13 175°; C11-N12-O13-H37 121°; C14-C15-N16-C17 178°,0.033
3,C1-C2-O3-C4 -69°; C2-O3-C4-C5 93°; C10-C11-N12-O13 52°; C11-N12-O13-H37 126°; C14-C15-N16-C17 64°,0.054
4,C1-C2-O3-C4 174°; C2-O3-C4-C5 70°; C10-C11-N12-O13 -74°; C11-N12-O13-H37 125°; C14-C15-N16-C17 55°,0.061
5,C1-C2-O3-C4 178°; C2-O3-C4-C5 157°; C10-C11-N12-O13 -68°; C11-N12-O13-H37 -41°; C14-C15-N16-C17 57°,0.073

CCO[C@H]1C[C@H]2CCCN[C@]2(/C=C\Nc2nnn[nH]2)[C@@H](C)C1

conformer,shape,ΔE (eV)
1,C1-C2-O3-C4 -85°; C2-O3-C4-C5 154°; N10-C11-C12-C13 -30°; C12-C13-N14-C15 173°; C13-N14-C15-N16 3°; O3 on C4 equatorial; C7 on C6 equatorial; N10 on C11 equatorial; C12 on C11 axial; C21 on C20 equatorial; C5 on C6 equatorial; C12 on C11 axial; C20 on C11 equatorial; hydrogen bond N14-H···N10 1.97 Å,0.000
2,C1-C2-O3-C4 172°; C2-O3-C4-C5 70°; N10-C11-C12-C13 -21°; C12-C13-N14-C15 173°; C13-N14-C15-N16 4°; hydrogen bond N14-H···N10 1.93 Å,0.202
3,C1-C2-O3-C4 -177°; C2-O3-C4-C5 162°; N10-C11-C12-C13 -21°; C12-C13-N14-C15 178°; C13-N14-C15-N16 -172°; hydrogen bond N14-H···N10 1.95 Å,0.232
4,C1-C2-O3-C4 -172°; C2-O3-C4-C5 167°; N10-C11-C12-C13 -18°; C12-C13-N14-C15 170°; C13-N14-C15-N16 -169°; hydrogen bond N14-H···N10 1.94 Å,0.232
5,C1-C2-O3-C4 109°; C2-O3-C4-C5 171°; N10-C11-C12-C13 -22°; C12-C13-N14-C15 176°; C13-N14-C15-N16 5°; hydrogen bond N14-H···N10 1.93 Å,0.270